Calculated bonds broken and formed (isolated molecules, 298.15 K, bond dissociation enthalpies in kJ/mol, from a machine-learned potential, ±2 kJ/mol):

C#CCC=CC[N+](=O)[O-] + BrBr (bromine) → C#CCC=CBr + O=[N+]([O-])CBr
Broken: C-C in C#CCC=CC[N+](=O)[O-] 426, Br-Br in BrBr (bromine) 192
Formed: C-Br in C#CCC=CBr 339, C-Br in O=[N+]([O-])CBr 265
ΔH = 618 - 604 = 14 kJ/mol

C=CCC=CCC#N + OO (hydrogen peroxide) → N#CCO + C=CCC=CO
Broken: C-C in C=CCC=CCC#N 395, O-O in OO (hydrogen peroxide) 210
Formed: C-O in N#CCO 348, C-O in C=CCC=CO 460
ΔH = 605 - 808 = -203 kJ/mol